Computed vibrations (isolated molecules, harmonic)

**CC(=O)NCO[SiH2]S(C)(=O)=O, C4H11NO4SSi**

Frequencies (harmonic, cm-1): 19, 41, 63, 69, 81, 115, 136, 156, 192, 198, 245, 305, 329, 345, 399, 456, 513, 559, 583, 605, 635, 684, 728, 762, 792, 856, 877, 938, 962, 973, 1010, 1059, 1067, 1126, 1140, 1176, 1293, 1309, 1332, 1340, 1406, 1435, 1452, 1461, 1482, 1498, 1505, 1580, 1771, 2277, 2319, 3048, 3054, 3072, 3132, 3155, 3159, 3166, 3173, 3567
Zero-point energy: 103.2 kcal/mol
Entropy at 298.15 K (vibrations below 60 cm^-1 counted as 60): 499.7 J/(mol K)
Rotational constants (GHz): 1.301, 0.577, 0.466

**CC(=O)N[SiH2]OCCF, C4H10FNO2Si**

Frequencies (harmonic, cm-1): 26, 49, 59, 82, 106, 120, 161, 243, 280, 342, 392, 502, 523, 577, 617, 646, 754, 778, 853, 895, 930, 960, 971, 988, 1009, 1065, 1098, 1141, 1171, 1248, 1279, 1330, 1392, 1407, 1442, 1452, 1486, 1494, 1498, 1506, 1737, 2282, 2296, 3042, 3054, 3065, 3102, 3126, 3138, 3175, 3624
Zero-point energy: 92.2 kcal/mol
Entropy at 298.15 K (vibrations below 60 cm^-1 counted as 60): 447.8 J/(mol K)
Rotational constants (GHz): 1.882, 0.867, 0.686